**Bonds broken and formed (computed, isolated molecules, 298.15 K, bond dissociation enthalpies in kcal/mol, ±0.5 kcal/mol)**

CS(=O)(=O)c1cc(C=O)[nH]n1 + Br -> CS(=O)(=O)c1cc(Br)[nH]n1 + C=O
Broken: C-C in CS(=O)(=O)c1cc(C=O)[nH]n1 106.0, Br-H in Br 87.2
Formed: C-Br in CS(=O)(=O)c1cc(Br)[nH]n1 85.2, C-H in C=O 88.1
ΔH = 193.2 - 173.3 = 19.9 kcal/mol